Isomers of C6H8N4O, calculated (gas phase, 298.15 K, ±2 kJ/mol)

| isomer | ΔH relative to the lowest isomer listed (kJ/mol) |
| --- | --- |
| NCc1cnc(C(N)=O)cn1 | 0 |
| CC(=O)N(N)c1ncccn1 | 93 |
| CCOc1ncnn1CC#N | 133 |
| C#Cc1[nH]nc(NOC)c1N | 436 |